# Bonds broken and formed (calculated, isolated molecules, 298.15 K, bond dissociation enthalpies in kJ/mol, from a machine-learned potential, ±3 kJ/mol)

FC(F)C1(NOC(F)(F)F)CCOC1N=Cc1cnsn1 + ClCl → Cl + FC(F)C1(NOC(F)(F)F)CCOC1N=Cc1nsnc1Cl: ΔH -103 kJ/mol
  broken: H-C in FC(F)C1(NOC(F)(F)F)CCOC1N=Cc1cnsn1 477, Cl-Cl in ClCl 242
  formed: H-Cl in Cl 431, C-Cl in FC(F)C1(NOC(F)(F)F)CCOC1N=Cc1nsnc1Cl 391